Computed forces (±0.009 eV/Å), one bond to hydrogen stretched or pressed. Atoms in the order of the SMILES, hydrogens last

molecule,bond,relaxed length (Å),length (Å),"force on H, away from its neighbour (eV/Å)",energy above the relaxed shape (eV)
COCOC(=O)/C=C/C(N)=O,C1–H13,1.085,1.302,-4.081,0.545
C=C(C#CC)/C=C\N(C)C,C5–H14,1.089,1.415,-4.442,0.985